# Proton affinities (computed, isolated molecules, 298.15 K, ±0.02 eV)

## CN(C)c1ccc(N)o1

ion formed,atom,proton affinity (eV)
C[NH+](C)c1ccc(N)o1,N,9.623
CN(C)c1ccc([NH3+])o1,N,9.110

## CN(C)c1ccc(S(C)(=O)=O)o1

ion formed,atom,proton affinity (eV)
C[NH+](C)c1ccc(S(C)(=O)=O)o1,N,9.035
CN(C)c1ccc(S(C)(=O)=[OH+])o1,O,8.891

## CN(C)c1ccc([N+](=O)[O-])o1

ion formed,atom,proton affinity (eV)
C[NH+](C)c1ccc([N+](=O)[O-])o1,N,8.846

## COC(=O)c1ccc(-c2ccccc2)o1

ion formed,atom,proton affinity (eV)
COC(=[OH+])c1ccc(-c2ccccc2)o1,O,9.113
C[OH+]C(=O)c1ccc(-c2ccccc2)o1,O,8.125

## COC(=O)c1ccc(C(=O)O)o1

ion formed,atom,proton affinity (eV)
COC(=[OH+])c1ccc(C(=O)O)o1,O,8.725
COC(=O)c1ccc(C(O)=[OH+])o1,O,8.595
C[OH+]C(=O)c1ccc(C(=O)O)o1,O,7.832

## COC(=O)c1ccc(C(C)(C)C)o1

ion formed,atom,proton affinity (eV)
COC(=[OH+])c1ccc(C(C)(C)C)o1,O,9.108
C[OH+]C(=O)c1ccc(C(C)(C)C)o1,O,8.143

## COC(=O)c1ccc(C(C)C)o1

ion formed,atom,proton affinity (eV)
COC(=[OH+])c1ccc(C(C)C)o1,O,9.084
C[OH+]C(=O)c1ccc(C(C)C)o1,O,8.133

## COC(=O)c1ccc(F)o1

ion formed,atom,proton affinity (eV)
COC(=[OH+])c1ccc(F)o1,O,8.776
C[OH+]C(=O)c1ccc(F)o1,O,7.813

## COc1ccc(C=O)o1

ion formed,atom,proton affinity (eV)
COc1ccc(C=[OH+])o1,O,9.395
C[OH+]c1ccc(C=O)o1,O,7.430

## COc1ccc(CO)o1

ion formed,atom,proton affinity (eV)
C[OH+]c1ccc(CO)o1,O,7.792

## COc1ccc(O)o1

ion formed,atom,proton affinity (eV)
C[OH+]c1ccc(O)o1,O,7.830
COc1ccc([OH2+])o1,O,7.469

## CS(=O)(=O)c1ccc(-c2ccccc2)o1

ion formed,atom,proton affinity (eV)
CS(=O)(=[OH+])c1ccc(-c2ccccc2)o1,O,8.614